**Enthalpies of isomers of C14H25N, calculated (isolated molecules, 298.15 K, ±0.011 eV)**

| isomer | ΔH relative to the lowest isomer listed (eV) |
| --- | --- |
| C1CC[C@H]2CC[C@H]3CCNCC[C@]23CC1 | 0.000 |
| C1CC[C@H]2CC[C@@H]3CCNCC[C@]23CC1 | 0.008 |
| C1CC[C@H]2CC[C@H]3CCNCC[C@@]23CC1 | 0.028 |
| C1CC[C@H]2CC[C@@H]3CCNCC[C@@]23CC1 | 0.095 |